# Vibrations, computed (gas phase, harmonic)

## C=CC/C=C\OCC(=C)[SiH3], C8H14OSi

Frequencies (harmonic, cm-1): 31, 45, 53, 79, 85, 131, 156, 201, 256, 283, 327, 361, 425, 470, 512, 604, 647, 656, 665, 720, 754, 761, 906, 929, 935, 937, 940, 954, 967, 968, 972, 981, 1022, 1042, 1080, 1130, 1152, 1233, 1257, 1276, 1305, 1316, 1327, 1380, 1431, 1455, 1457, 1483, 1500, 1656, 1690, 1720, 2248, 2256, 2267, 3012, 3033, 3086, 3098, 3117, 3139, 3151, 3153, 3189, 3210, 3233
Zero-point energy: 122.7 kcal/mol
Entropy at 298.15 K (vibrations below 60 cm^-1 counted as 60): 470.8 J/(mol K)
Rotational constants (GHz): 1.816, 0.564, 0.479

## C=CC/C=C/OCC(=C)c1ccc(Cl)cc1, C14H15ClO

Frequencies (harmonic, cm-1): 18, 32, 40, 58, 78, 108, 112, 146, 177, 193, 270, 294, 311, 320, 333, 396, 414, 419, 458, 473, 506, 584, 607, 642, 648, 698, 715, 753, 788, 816, 836, 850, 893, 930, 935, 947, 963, 963, 979, 981, 1016, 1023, 1033, 1039, 1082, 1119, 1131, 1141, 1150, 1204, 1216, 1261, 1263, 1296, 1300, 1319, 1329, 1336, 1353, 1375, 1405, 1429, 1456, 1462, 1482, 1518, 1535, 1611, 1644, 1685, 1690, 1705, 3000, 3026, 3058, 3072, 3140, 3151, 3154, 3187, 3191, 3193, 3196, 3213, 3215, 3235, 3244
Zero-point energy: 158.1 kcal/mol
Entropy at 298.15 K (vibrations below 60 cm^-1 counted as 60): 539.8 J/(mol K)
Rotational constants (GHz): 0.807, 0.173, 0.149

## C=COCC(=C)C(=C)C, C8H12O

Frequencies (harmonic, cm-1): 56, 75, 119, 131, 232, 260, 287, 320, 334, 384, 487, 521, 553, 607, 678, 715, 788, 804, 831, 908, 933, 940, 980, 991, 996, 1032, 1053, 1059, 1070, 1194, 1255, 1286, 1352, 1366, 1414, 1436, 1439, 1456, 1458, 1491, 1508, 1516, 1653, 1677, 1693, 3005, 3040, 3045, 3104, 3133, 3156, 3176, 3182, 3207, 3242, 3269, 3276
Zero-point energy: 113.2 kcal/mol
Entropy at 298.15 K (vibrations below 60 cm^-1 counted as 60): 408.6 J/(mol K)
Rotational constants (GHz): 3.657, 0.845, 0.692